Calculated isomers (isolated molecules, 298.15 K, ±2 kJ/mol)

C7H11NO5S

isomer: relative enthalpy (kJ/mol)
COC(=O)[C@@H]1CC(=O)N(S(C)(=O)=O)C1: 9
COC(=O)N1C[C@@H](S(C)(=O)=O)CC1=O: 0

C4H4N2O6

O=C(C[N+](=O)[O-])C(=O)C[N+](=O)[O-]: 190
O=C1O[C@@H]([N+](=O)[O-])C[C@@H]1[N+](=O)[O-]: 114
O=C(O)CC(=O)O/N=C/[N+](=O)[O-]: 0

C6H15NOSi

CN(/C=C/[SiH3])CCCO: 248
C[Si](C)(C)N1CCCO1: 165
C[Si](C)(C)/C=N/CCO: 117
CC(=O)CC[SiH2]N(C)C: 110
CN(C)[SiH2]OCC1CC1: 109
C=C(C)CO[SiH2]N(C)C: 73
COC(=N)C[Si](C)(C)C: 46
C[Si](C)(C)O/C=C\CN: 0